Geometry (computed, isolated molecules, Å, at the energy minimum):

31
C12H15NO3
H -1.001 2.193 -5.281
N -3.003 -0.614 4.383
C -0.927 1.425 -4.524
C 0.246 1.105 -3.976
O 1.704 0.220 0.206
C -0.896 0.426 3.791
O 0.788 -1.540 -0.883
H 0.964 1.257 3.145
C 1.847 -0.604 1.388
H 2.656 -0.127 1.933
C -1.794 -0.639 3.688
C 0.330 -0.006 -2.980
H -1.124 1.256 4.447
H 0.944 -0.826 -3.353
H -2.991 -0.056 5.220
H -1.838 0.924 -4.229
H 2.258 1.051 -4.709
C 0.590 -0.632 2.198
H -3.405 -1.521 4.551
C 0.279 0.423 3.054
H 1.975 2.251 -3.460
O 0.952 0.519 -1.790
H -0.654 -0.397 -2.728
H 1.378 2.536 -5.102
H 2.144 -1.604 1.083
H -2.180 -2.524 2.736
C -0.311 -1.690 2.097
C -1.488 -1.698 2.832
C 1.534 1.779 -4.337
H -0.092 -2.508 1.424
C 1.114 -0.382 -0.823

Structure: C=C(C)COC(=O)OCc1ccc(N)cc1

27
C13H11NO2
C -0.141 0.955 -2.438
C 1.132 1.161 0.977
C -2.429 1.055 -3.484
C 1.408 -2.799 2.652
H 0.308 0.810 -3.411
H 2.174 -1.061 -0.161
H 2.104 1.487 0.609
O -3.626 1.186 -3.420
C 1.808 -1.262 0.838
H -3.130 1.391 -0.938
C -1.203 1.318 0.034
C -2.061 1.281 -1.047
H -2.464 0.845 -5.332
H -1.579 1.454 1.039
H 1.474 -3.794 3.067
H 0.323 0.313 3.439
H 0.799 1.862 1.742
C 1.892 -2.541 1.372
C 0.171 1.172 -0.180
C 0.842 -1.769 3.393
C 1.241 -0.222 1.577
O -1.782 0.853 -4.649
C 0.760 -0.488 2.856
H 0.467 -1.960 4.389
N 0.695 0.994 -1.398
H 2.334 -3.338 0.790
C -1.520 1.094 -2.318

Structure: O=C(O)c1ccc(Cc2ccccc2)nc1

25
C9H15N
C -1.221 1.192 0.507
N 1.220 1.328 0.367
H 0.504 2.693 -1.029
C 1.925 -1.913 -0.758
H 0.704 1.050 -1.673
C 0.015 0.979 0.975
H 1.933 -4.017 -0.879
H 0.637 -3.228 -1.777
H -4.256 -0.354 1.112
C 2.124 -0.895 -0.142
C 2.296 0.373 0.586
H -1.366 1.627 -0.475
H -3.653 0.270 -0.422
C -3.352 -0.135 0.544
H 3.234 0.841 0.290
C 1.685 -3.153 -1.492
H 2.125 2.065 -1.347
H 0.144 0.521 1.950
H 2.358 0.172 1.656
C -2.454 0.851 1.286
H -3.025 1.760 1.496
H -2.825 -1.071 0.363
C 1.128 1.802 -0.997
H 2.288 -3.193 -2.397
H -2.166 0.435 2.254

Structure: CC#CCN(C)/C=C/CC